Calculated isomers (gas phase, 298.15 K)

**C9H15NO2S (±0.6 kcal/mol)**

{"isomer": "C[C@]12CO[C@@]1(C=O)CCCSCN2", "delta_h_relative_to_the_lowest_isomer_listed_kcal_per_mol": 21.6}
{"isomer": "Cc1oc(CCO)c(S)c1N(C)C", "delta_h_relative_to_the_lowest_isomer_listed_kcal_per_mol": 7.5}
{"isomer": "O=C(N[C@H]1CO1)[C@@H]1CCCCSC1", "delta_h_relative_to_the_lowest_isomer_listed_kcal_per_mol": 0.0}

**C14H24BrN5O2P2 (±0.3 kcal/mol)**

{"isomer": "CP(C)[C@H](NO)[P@](C)[C@@](C)(CBr)c1ncnnc1COCCC#N", "delta_h_relative_to_the_lowest_isomer_listed_kcal_per_mol": 2.8}
{"isomer": "CP(C)[C@H](NO)[P@@](C)[C@@](C)(CBr)c1ncnnc1COCCC#N", "delta_h_relative_to_the_lowest_isomer_listed_kcal_per_mol": 2.6}
{"isomer": "CP(C)[C@H](NO)[P@@](C)[C@](C)(CBr)c1ncnnc1COCCC#N", "delta_h_relative_to_the_lowest_isomer_listed_kcal_per_mol": 0.1}
{"isomer": "CP(C)[C@H](NO)[P@](C)[C@](C)(CBr)c1ncnnc1COCCC#N", "delta_h_relative_to_the_lowest_isomer_listed_kcal_per_mol": 0.0}

**C5H10O2Si (±0.18 kcal/mol)**

{"isomer": "CO[C@H](C=O)/C=C\\[SiH3]", "delta_h_relative_to_the_lowest_isomer_listed_kcal_per_mol": 0.8}
{"isomer": "CO[C@H](C=O)/C=C/[SiH3]", "delta_h_relative_to_the_lowest_isomer_listed_kcal_per_mol": 0.0}